## Electron affinities of radicals, computed (gas phase, 298.15 K, ±0.6 kcal/mol)

radical	anion	electron affinity (kcal/mol)
Brc1ccc2c(c1)[N]C=C2C1CC1	Brc1ccc2c(C3CC3)c[n-]c2c1	59.2
[C]#Cc1c[nH]c2cc(C(=O)O)ccc12	[C-]#Cc1c[nH]c2cc(C(=O)O)ccc12	69.5
C#CC1=C[N]c2cc(C(=O)O)ccc21	C#Cc1c[n-]c2cc(C(=O)O)ccc12	70.8
C#Cc1c[nH]c2cc(C([O])=O)ccc12	C#Cc1c[nH]c2cc(C(=O)[O-])ccc12	83.3
[C]#Cc1c[nH]c2cc(C(=O)OC)ccc12	[C-]#Cc1c[nH]c2cc(C(=O)OC)ccc12	68.2
C#CC1=C[N]c2cc(C(=O)OC)ccc21	C#Cc1c[n-]c2cc(C(=O)OC)ccc12	69.1